Electron affinities of radicals, computed (isolated molecules, 298.15 K, machine-learned potential, ±0.02 eV)

radical: anion, electron affinity (eV)
- [CH2]C(=O)NC1CCNC(Oc2cccc(CCO)c2)C1: [CH2-]C(=O)NC1CCNC(Oc2cccc(CCO)c2)C1, 1.995
- CC(=O)[N]C1CCNC(Oc2cccc(CCO)c2)C1: CC(=O)[N-]C1CCNC(Oc2cccc(CCO)c2)C1, 3.268
- CC(=O)NC1CCNC(Oc2cccc(CC[O])c2)C1: CC(=O)NC1CCNC(Oc2cccc(CC[O-])c2)C1, 2.562
- CC[N]S(=O)(=O)CC(C)C: CC[N-]S(=O)(=O)CC(C)C, 2.911
- CCNS(=O)(=O)[CH]C(C)C: CCNS(=O)(=O)[CH-]C(C)C, 1.978
- [O]Cc1ccc2ccc(F)cc2n1: [O-]Cc1ccc2ccc(F)cc2n1, 2.382
- [NH]Cc1ccnc(N)c1: [NH-]Cc1ccnc(N)c1, 1.163
- [NH]c1cc(CN)ccn1: [NH-]c1cc(CN)ccn1, 2.097
- [NH]C1CCOC1=O: [NH-]C1CCOC1=O, 1.508
- N[C]1CCOC1=O: N[C-]1CCOC1=O, 1.124